**Conformers of COC(=O)C[C@@H](CC=O)C(=O)OC, calculated (gas phase, atoms numbered as in the SMILES, hydrogens last, ±0.1 kcal/mol)**

conformer  shape                                                                                    ΔE (kcal/mol)
1          C1-O2-C3-O4 0°; O2-C3-C5-C6 177°; C3-C5-C6-C7 178°; C5-C6-C7-C8 -70°; C6-C7-C8-O9 -3°    0.00
2          C1-O2-C3-O4 1°; O2-C3-C5-C6 -174°; C3-C5-C6-C7 68°; C5-C6-C7-C8 67°; C6-C7-C8-O9 0°      0.18
3          C1-O2-C3-O4 2°; O2-C3-C5-C6 152°; C3-C5-C6-C7 164°; C5-C6-C7-C8 69°; C6-C7-C8-O9 5°      0.42
4          C1-O2-C3-O4 0°; O2-C3-C5-C6 152°; C3-C5-C6-C7 161°; C5-C6-C7-C8 67°; C6-C7-C8-O9 1°      0.44
5          C1-O2-C3-O4 -1°; O2-C3-C5-C6 177°; C3-C5-C6-C7 -66°; C5-C6-C7-C8 -158°; C6-C7-C8-O9 15°  0.56